## Electron affinities of radicals (computed, gas phase, 298.15 K, machine-learned potential, ±0.5 kcal/mol)

radical: anion | electron affinity (kcal/mol)
[NH]c1ccc(CC=S)cc1: [NH-]c1ccc(CC=S)cc1 | 45.5
CC[C]1C(=O)NC(=O)C1c1ccncc1: CC[C-]1C(=O)NC(=O)C1c1ccncc1 | 54.6
C=Cc1cccc(C=CC[S])c1: C=Cc1cccc(C=CC[S-])c1 | 55.8
CCC1[C](c2ccncc2)C(=O)NC1=O: CCC1C(=O)NC(=O)[C-]1c1ccncc1 | 63.7
O=[N+]([O-])C1=CC=C(C2CC2)[N]1: O=[N+]([O-])c1ccc(C2CC2)[n-]1 | 70.7
[C]#CCc1cccc(Br)c1: [C-]#CCc1cccc(Br)c1 | 72.2
CCC1C(=O)[N]C(=O)C1c1ccncc1: CCC1C(=O)[N-]C(=O)C1c1ccncc1 | 101.2
[O]S(=O)(=O)OCC(O)CC1CC1: O=S(=O)([O-])OCC(O)CC1CC1 | 118.9